**Bonds broken and formed, calculated (gas phase, 298.15 K, bond dissociation enthalpies in kJ/mol, ±2 kJ/mol)**

NC(=O)c1coc(F)n1 + F (hydrogen fluoride) → FF (fluorine) + NC(=O)c1cocn1; broken F-C in NC(=O)c1coc(F)n1 549, F-H in F (hydrogen fluoride) 570; formed F-F in FF (fluorine) 160, C-H in NC(=O)c1cocn1 500; ΔH 1119 - 660 = 459 kJ/mol

NC(=O)c1nc(Br)co1 + [H][H] (hydrogen) → Br (hydrogen bromide) + NC(=O)c1ncco1; broken Br-C in NC(=O)c1nc(Br)co1 356, H-H in [H][H] (hydrogen) 435; formed Br-H in Br (hydrogen bromide) 365, C-H in NC(=O)c1ncco1 500; ΔH 791 - 865 = -74 kJ/mol